Calculated positions (Å) and forces (eV/Å, ±0.009), one bond to hydrogen stretched or pressed. Atoms in the order of the SMILES, hydrogens last

molecule,bond,relaxed length (Å),length (Å),"force on H, away from its neighbour (eV/Å)",energy above the relaxed shape (eV)
C=C[C@@H](S/C=C\S)C1CCC1,C6–H17,1.081,1.405,-4.737,1.039
C=C(/C=C\C#N)OC,C1–H10,1.077,1.293,-4.344,0.574
C=COC/C=C\C#N,C1–H10,1.078,0.948,6.820,0.389
COC[C@@H](Cc1ccc(C(F)(F)F)cc1)N=O,C4–H23,1.094,1.422,-4.312,0.962

## C=C[C@@H](S/C=C\S)C1CCC1

25
positions, forces
C 0.047 -2.672 0.972 -0.017 -0.042 -0.012
C 0.426 -1.406 1.144 0.008 0.043 0.020
C 0.036 -0.290 0.235 -0.011 -0.025 -0.028
S -0.974 0.948 1.124 -0.001 0.067 0.012
C -2.387 -0.013 1.487 -0.292 -0.270 0.107
C -3.625 0.488 1.589 -3.124 -2.472 1.023
S -4.128 2.141 1.331 -0.193 -0.154 0.084
C 1.243 0.442 -0.318 -0.018 -0.003 0.002
C 1.035 1.482 -1.442 0.012 0.008 0.013
C 2.326 0.954 -2.105 0.009 0.002 0.014
C 2.172 -0.340 -1.274 -0.002 -0.018 -0.035
H 0.362 -3.450 1.652 -0.003 0.006 -0.007
H -0.586 -2.959 0.142 0.010 0.009 0.013
H 1.053 -1.131 1.985 -0.001 -0.009 -0.005
H -0.566 -0.671 -0.594 0.003 0.003 0.005
H -2.214 -1.065 1.678 0.023 0.020 -0.003
H -4.686 -0.360 1.950 3.573 2.867 -1.206
H -2.950 2.578 0.861 0.029 -0.045 -0.010
H 1.821 0.874 0.502 0.011 0.012 0.012
H 0.990 2.532 -1.162 -0.003 0.002 -0.003
H 0.152 1.233 -2.030 -0.013 -0.004 -0.011
H 2.339 0.861 -3.188 -0.001 0.000 0.005
H 3.196 1.525 -1.786 -0.004 0.000 -0.001
H 3.065 -0.797 -0.856 0.003 -0.001 0.004
H 1.608 -1.098 -1.819 0.002 0.007 0.007

## C=C(/C=C\C#N)OC

15
positions, forces
C -1.043 -0.176 1.597 -3.376 -1.941 -0.442
C -0.181 0.043 0.588 -0.193 -0.142 -0.103
C 1.060 0.772 0.814 -0.039 0.006 0.064
C 2.012 1.069 -0.086 0.002 -0.005 -0.004
C 2.014 0.727 -1.473 -0.002 -0.011 -0.057
N 2.116 0.504 -2.605 -0.002 0.010 0.050
O -0.335 -0.357 -0.689 0.000 0.004 -0.019
C -1.521 -1.065 -0.997 0.001 -0.042 -0.020
H -0.801 0.200 2.577 -0.145 -0.068 0.057
H -2.156 -0.818 1.448 3.731 2.161 0.530
H 1.214 1.107 1.830 0.006 0.001 0.000
H 2.881 1.622 0.240 0.000 -0.001 -0.001
H -1.469 -1.287 -2.056 0.019 0.009 -0.021
H -2.400 -0.455 -0.787 -0.002 -0.001 -0.015
H -1.577 -1.993 -0.425 0.001 0.021 -0.020

## C=COC/C=C\C#N

15
positions, forces
C 1.495 -0.066 2.213 -4.382 0.284 -4.964
C 1.666 0.857 1.268 -0.116 -0.040 -0.067
O 0.888 1.077 0.178 0.030 0.022 -0.004
C -0.230 0.220 0.045 0.009 -0.008 -0.004
C -0.944 0.620 -1.200 0.011 0.004 0.033
C -1.513 -0.235 -2.054 -0.012 -0.011 -0.031
C -1.466 -1.652 -1.861 0.004 -0.006 0.008
N -1.429 -2.799 -1.702 -0.004 0.000 -0.004
H 0.683 -0.776 2.216 -0.034 0.026 -0.079
H 2.123 -0.103 2.922 4.512 -0.277 5.107
H 2.490 1.556 1.285 -0.010 -0.013 0.005
H -0.888 0.338 0.913 -0.001 0.000 -0.001
H 0.089 -0.824 0.002 -0.004 0.002 0.002
H -1.008 1.681 -1.395 -0.001 0.011 -0.006
H -2.042 0.113 -2.929 0.000 0.003 0.005

## COC[C@@H](Cc1ccc(C(F)(F)F)cc1)N=O

29
positions, forces
C 1.055 -1.425 3.165 -0.008 0.000 -0.037
O 0.522 -0.171 2.798 0.010 -0.047 -0.010
C -0.757 -0.312 2.220 -0.026 0.213 0.355
C -1.235 1.075 1.857 -0.396 1.902 2.762
C -0.294 1.837 0.914 -0.075 0.166 0.292
C 0.010 1.082 -0.352 -0.016 -0.095 -0.013
C 1.168 0.313 -0.454 0.015 0.014 0.027
C 1.447 -0.408 -1.610 -0.023 0.022 0.005
C 0.556 -0.367 -2.674 0.010 -0.021 -0.006
C 0.836 -1.114 -3.943 -0.002 0.032 0.002
F -0.218 -1.846 -4.327 -0.008 -0.010 -0.002
F 1.111 -0.280 -4.956 0.000 0.002 -0.001
F 1.876 -1.944 -3.826 0.004 -0.014 0.007
C -0.606 0.394 -2.588 -0.015 0.008 -0.016
C -0.874 1.113 -1.433 -0.010 0.022 0.036
N -2.590 1.099 1.241 0.070 0.220 0.190
O -3.101 0.010 1.122 0.048 -0.027 0.067
H 2.038 -1.247 3.591 -0.001 0.001 0.000
H 0.423 -1.919 3.908 -0.003 0.001 0.004
H 1.149 -2.080 2.293 0.008 0.006 0.014
H -1.451 -0.784 2.923 0.005 -0.002 -0.026
H -0.710 -0.944 1.327 -0.008 0.035 -0.059
H -1.388 1.865 3.029 0.398 -2.404 -3.558
H -0.758 2.795 0.676 -0.005 0.000 0.002
H 0.627 2.032 1.458 0.013 0.003 -0.009
H 1.854 0.280 0.382 -0.017 -0.001 -0.015
H 2.347 -0.998 -1.682 0.021 -0.012 0.001
H -1.296 0.422 -3.419 0.001 -0.002 -0.005
H -1.778 1.705 -1.366 0.009 -0.009 -0.005